Tautomeric equilibria, calculated (isolated molecules, 298.15 K, ±0.4 kcal/mol)

tautomer A,tautomer B,ΔH (A to B) (kcal/mol),ΔG (A to B) (kcal/mol),B at equilibrium (%)
N#CCNC(O)=CCl,N#CCNC(=O)CCl,-22.3,-22.8,>99
N#CCN=C(O)CCl,N#CCNC(=O)CCl,-13.5,-13.9,>99
N#CCN=C(O)CO,N#CCNC(=O)CO,-13.0,-13.6,>99
N#CCNC(O)=CO,N#CCNC(=O)CO,-25.0,-25.8,>99
N#CCNC(O)C=O,N#CCNC(=O)CO,-17.4,-18.1,>99
NC(=O)CNC(O)=CF,NC(=O)CNC(=O)CF,-27.7,-27.8,>99
N=C(O)CN=C(O)CF,NC(=O)CNC(=O)CF,-26.7,-26.4,>99
N=C(O)CNC(O)=CF,NC(=O)CNC(=O)CF,-41.4,-41.7,>99
NC(=O)CN=C(O)CF,NC(=O)CNC(=O)CF,-14.8,-14.0,>99
NC(O)=CNC(O)=CO,NC(=O)CNC(=O)CO,-46.0,-46.4,>99
NC(=O)CNC(O)C=O,NC(=O)CNC(=O)CO,-19.7,-20.6,>99
N=C(O)CN=C(O)CO,NC(=O)CNC(=O)CO,-26.0,-26.3,>99
NC(O)=CNC(O)C=O,NC(=O)CNC(=O)CO,-43.6,-43.8,>99
N=CC(O)NCO,NCC(=O)NCO,-25.5,-25.6,>99
NC=C(O)NCO,NCC(=O)NCO,-26.8,-26.8,>99
NCC(O)=NCO,NCC(=O)NCO,-15.2,-14.9,>99
NCCC(O)=NCBr,NCCC(=O)NCBr,-13.6,-13.9,>99
NCC=C(O)NCBr,NCCC(=O)NCBr,-18.8,-19.2,>99
NCC=C(O)NC=CO,NCCC(=O)NCC=O,-26.6,-27.2,>99
NCCC(=O)NC=CO,NCCC(=O)NCC=O,-4.5,-5.0,>99
NCCC(O)=NC=CO,NCCC(=O)NCC=O,-12.6,-13.3,>99
NCC=C(O)NCC=O,NCCC(=O)NCC=O,-20.7,-21.1,>99
NCCC(O)=NCCO,NCCC(=O)NCCO,-10.4,-10.9,>99
NCC=C(O)NCCO,NCCC(=O)NCCO,-21.4,-21.7,>99